Vibrations (calculated, gas phase, harmonic)

CC[C@@H]1C[C@]2(F)CCCC[C@@H]2S1, C10H17FS:

Frequencies (harmonic, cm-1): 53, 102, 125, 167, 198, 228, 245, 288, 301, 347, 364, 387, 426, 453, 470, 515, 542, 581, 640, 752, 783, 802, 827, 873, 896, 922, 932, 969, 974, 1004, 1026, 1052, 1067, 1083, 1094, 1128, 1138, 1141, 1167, 1186, 1202, 1233, 1264, 1274, 1286, 1308, 1327, 1328, 1349, 1365, 1372, 1379, 1383, 1389, 1398, 1420, 1473, 1485, 1490, 1495, 1499, 1507, 1510, 1512, 3020, 3023, 3031, 3037, 3038, 3040, 3048, 3056, 3070, 3072, 3084, 3085, 3091, 3095, 3103, 3112, 3119
Zero-point energy: 673.6 kJ/mol
Entropy at 298.15 K (vibrations below 60 cm^-1 counted as 60): 440.5 J/(mol K)
Rotational constants (GHz): 1.473, 0.559, 0.516

CC[C@@H]1C[C@]2(F)CCCC[C@H]2S1, C10H17FS:

Frequencies (harmonic, cm-1): 56, 103, 131, 177, 187, 234, 246, 284, 311, 319, 352, 389, 395, 437, 478, 535, 566, 621, 638, 741, 795, 801, 830, 855, 903, 918, 924, 959, 982, 988, 1031, 1059, 1077, 1092, 1097, 1125, 1129, 1167, 1171, 1172, 1190, 1246, 1262, 1280, 1293, 1308, 1316, 1328, 1352, 1368, 1373, 1385, 1390, 1393, 1396, 1419, 1476, 1483, 1486, 1493, 1494, 1506, 1507, 1513, 3017, 3019, 3031, 3037, 3038, 3044, 3049, 3055, 3056, 3072, 3082, 3088, 3098, 3102, 3106, 3112, 3120
Zero-point energy: 673.9 kJ/mol
Entropy at 298.15 K (vibrations below 60 cm^-1 counted as 60): 440.0 J/(mol K)
Rotational constants (GHz): 1.853, 0.530, 0.463